Conformers (calculated, isolated molecules, atoms numbered as in the SMILES, hydrogens last, ±0.1 kcal/mol):

N#C/C=C/[C@@]1(C=O)C[C@H]2[C@H](CN1)C[C@@H](S)[C@@H]1C[C@@H](C(N)=O)CC[C@@H]12

conformer	shape	relative energy (kcal/mol)
1	C3-C4-C5-C6 106°; C4-C5-C6-O7 -136°; C13-C14-S15-H38 -170°; C17-C18-C19-N20 -158°; C18-C19-N20-H43 4°	0.00
2	C3-C4-C5-C6 104°; C4-C5-C6-O7 -137°; C13-C14-S15-H38 -168°; C17-C18-C19-N20 -119°; C18-C19-N20-H43 -6°	0.62
3	C3-C4-C5-C6 -100°; C4-C5-C6-O7 113°; C13-C14-S15-H38 -52°; C17-C18-C19-N20 -89°; C18-C19-N20-H43 7°	2.05
4	C3-C4-C5-C6 93°; C4-C5-C6-O7 103°; C13-C14-S15-H38 -168°; C17-C18-C19-N20 84°; C18-C19-N20-H43 21°	3.70
5	C3-C4-C5-C6 -59°; C4-C5-C6-O7 34°; C13-C14-S15-H38 172°; C17-C18-C19-N20 -111°; C18-C19-N20-H43 -1°	3.88

CN(c1ccccc1)c1c(N)cccc1C(F)F

conformer	shape	relative energy (kcal/mol)
1	C1-N2-C3-C4 175°; C1-N2-C9-C10 -84°; C9-C10-N11-H27 -161°; C14-C15-C16-F17 -16°	0.00
2	C1-N2-C3-C4 4°; C1-N2-C9-C10 79°; C9-C10-N11-H27 163°; C14-C15-C16-F17 -25°	1.01
3	C1-N2-C3-C4 -5°; C1-N2-C9-C10 98°; C9-C10-N11-H27 -17°; C14-C15-C16-F17 -99°	1.17
4	C1-N2-C3-C4 4°; C1-N2-C9-C10 85°; C9-C10-N11-H27 30°; C14-C15-C16-F17 120°	1.76
5	C1-N2-C3-C4 11°; C1-N2-C9-C10 -114°; C9-C10-N11-H27 18°; C14-C15-C16-F17 102°	2.92

O=CN(Cc1ccc(F)cc1)C[N+](=O)[O-]

conformer	shape	relative energy (kcal/mol)
1	O1-C2-N3-C4 -172°; C2-N3-C4-C5 -132°; N3-C4-C5-C6 -121°; C2-N3-C12-N13 -92°; N3-C12-N13-O14 3°	0.00
2	O1-C2-N3-C4 -4°; C2-N3-C4-C5 115°; N3-C4-C5-C6 114°; C2-N3-C12-N13 100°; N3-C12-N13-O14 167°	0.34
3	O1-C2-N3-C4 179°; C2-N3-C4-C5 121°; N3-C4-C5-C6 112°; C2-N3-C12-N13 -87°; N3-C12-N13-O14 17°	1.50

C/N=C(/CCC#N)CC(=O)O

conformer	shape	relative energy (kcal/mol)
1	N2-C3-C4-C5 -3°; C3-C4-C5-C6 179°; N2-C3-C8-C9 90°; C3-C8-C9-O10 9°; C8-C9-O11-H21 -178°	0.00
2	N2-C3-C4-C5 -5°; C3-C4-C5-C6 179°; N2-C3-C8-C9 85°; C3-C8-C9-O10 -107°; C8-C9-O11-H21 -178°	0.02
3	N2-C3-C4-C5 16°; C3-C4-C5-C6 68°; N2-C3-C8-C9 -87°; C3-C8-C9-O10 108°; C8-C9-O11-H21 176°	0.39
4	N2-C3-C4-C5 70°; C3-C4-C5-C6 61°; N2-C3-C8-C9 115°; C3-C8-C9-O10 3°; C8-C9-O11-H21 -179°	1.02